# Calculated reaction thermochemistry (isolated molecules, 298.15 K, ±0.7 kcal/mol)

reaction: type | reaction enthalpy (kcal/mol) | Gibbs energy of reaction (kcal/mol)
CN(C)c1cncc(C2CC2)c1 + [H][H] -> CCCc1cncc(N(C)C)c1: opening of the three-membered ring with hydrogen | -35.7 | -27.9
CN(C)c1cncc(C2CC2)c1 + O[N+](=O)[O-] -> CN(C)c1cncc(C2CC2)c1[N+](=O)[O-] + O: nitration of the aromatic ring with nitric acid | -23.4 | -21.9
CN(C)c1cncc(C2CC2)c1 + [H][H] -> CC(C)c1cncc(N(C)C)c1: opening of the three-membered ring with hydrogen | -36.7 | -28.9
CN(C)c1cncc(C2CC2)c1 + ClCl -> CN(C)c1cncc(C2(Cl)CC2)c1 + Cl: chlorination of a saturated carbon | -28.2 | -27.5
C#CCCNC(=O)CN + ClCl -> C#CCC(Cl)NC(=O)CN + Cl: chlorination of a saturated carbon | -30.3 | -29.8
C#CCCNC(=O)CN + C -> C#C + CCCNC(=O)CN: exchange of groups with methane | 7.8 | 7.6
C#CCCNC(=O)CN + [H][H] -> C=CCCNC(=O)CN: hydrogenation of the C#C bond to C=C | -39.6 | -30.8
C#CCCNC(=O)CN + ClCl -> C#CC(Cl)CNC(=O)CN + Cl: chlorination of a saturated carbon | -27.0 | -26.4
CCN1CCOC([N+](=O)[O-])C1 + 3 [H][H] -> CCN1CCOC(N)C1 + 2 O: reduction of the nitro group with hydrogen | -109.1 | -105.8
CCN1CCOC([N+](=O)[O-])C1 + C -> CC + CN1CCOC([N+](=O)[O-])C1: exchange of groups with methane | 3.8 | 3.1
CCN1CCOC([N+](=O)[O-])C1 + ClCl -> O=[N+]([O-])C1CN(CCCl)CCO1 + Cl: chlorination of a saturated carbon | -26.6 | -25.7
O=Cc1ccc(C2CC2)nc1 + ClCl -> O=Cc1cnc(C2CC2)cc1Cl + Cl: chlorination of the aromatic ring | -25.4 | -25.0
O=Cc1ccc(C2CC2)nc1 + [H][H] -> CC(C)c1ccc(C=O)cn1: opening of the three-membered ring with hydrogen | -35.2 | -27.4
O=Cc1ccc(C2CC2)nc1 + OO -> O=C(O)c1ccc(C2CC2)nc1 + O: oxidation of the C(=O)-H group with hydrogen peroxide | -87.2 | -85.8
O=Cc1ccc(C2CC2)nc1 + [H][H] -> CCCc1ccc(C=O)cn1: opening of the three-membered ring with hydrogen | -33.8 | -26.2
CNC(=O)CBr + C -> CBr + CNC(C)=O: exchange of groups with methane | 2.7 | 0.8
CNC(=O)CBr + O -> CN + O=C(O)CBr: hydrolysis of the C(=O)-N bond | 10.5 | 10.0
CNC(=O)CBr + C -> CCBr + CNC=O: exchange of groups with methane | 6.9 | 5.0
CNC(=O)CBr + Cl -> CNC(=O)CCl + Br: exchange of bromine for chlorine | 1.9 | 1.9
O=C(O)C1CCCC(OP(=O)(O)O)C1 + ClCl -> O=C(O)C1CCC(Cl)C(OP(=O)(O)O)C1 + Cl: chlorination of a saturated carbon | -29.4 | -28.6
O=C(O)C1CCCC(OP(=O)(O)O)C1 + C -> CC1CCCC(OP(=O)(O)O)C1 + O=CO: exchange of groups with methane | 8.6 | 6.4
O=C(O)C1CCCC(OP(=O)(O)O)C1 + O -> O=C(O)C1CCCC(O)C1 + O=P(O)(O)O: hydrolysis of the phosphate | 3.8 | 2.4
O=C(O)C1CCCC(OP(=O)(O)O)C1 -> O=P(O)(O)OC1CCCCC1 + O=C=O: loss of carbon dioxide | -5.5 | -16.5
C=Cc1ccc(CC(=O)O)cc1 -> C=Cc1ccc(C)cc1 + O=C=O: loss of carbon dioxide | -8.2 | -19.4
C=Cc1ccc(CC(=O)O)cc1 + C=CC=C -> O=C(O)Cc1ccc(C2CC=CCC2)cc1: Diels-Alder reaction with 1,3-butadiene | -37.5 | -22.4
C=Cc1ccc(CC(=O)O)cc1 + O[N+](=O)[O-] -> C=Cc1ccc(CC(=O)O)cc1[N+](=O)[O-] + O: nitration of the aromatic ring with nitric acid | -26.4 | -24.7
C=Cc1ccc(CC(=O)O)cc1 + ClCl -> C=Cc1ccc(CC(=O)O)c(Cl)c1 + Cl: chlorination of the aromatic ring | -30.0 | -29.2
CS(=O)(=O)c1ccncc1C(F)(F)F + O[N+](=O)[O-] -> CS(=O)(=O)c1c([N+](=O)[O-])cncc1C(F)(F)F + O: nitration of the aromatic ring with nitric acid | -17.9 | -16.0
CS(=O)(=O)c1ccncc1C(F)(F)F + C -> Cc1cnccc1S(C)(=O)=O + FC(F)F: exchange of groups with methane | -2.1 | -4.4
CS(=O)(=O)c1ccncc1C(F)(F)F + ClCl -> CS(=O)(=O)c1ccnc(Cl)c1C(F)(F)F + Cl: chlorination of the aromatic ring | -23.1 | -22.3
CS(=O)(=O)c1ccncc1C(F)(F)F + O[N+](=O)[O-] -> CS(=O)(=O)c1ccnc([N+](=O)[O-])c1C(F)(F)F + O: nitration of the aromatic ring with nitric acid | -18.8 | -17.1